# Tautomeric equilibria, computed (isolated molecules, 298.15 K, ±0.4 kcal/mol)

| tautomer A | tautomer B | ΔH (A to B) (kcal/mol) | ΔG (A to B) (kcal/mol) | B at equilibrium (%) |
| --- | --- | --- | --- | --- |
| ON=CN1CCC1S | O=NCN1CCC1S | 20.2 | 19.8 | <1 |
| ON=CN1CCCCC1 | O=NCN1CCCCC1 | 20.9 | 21.2 | <1 |
| ON=CN1CCCNC1 | O=NCN1CCCNC1 | 20.9 | 20.7 | <1 |